## Computed enthalpies of isomers (gas phase, 298.15 K)

### C8H10F4O (±2 kJ/mol)

isomer                                    relative enthalpy (kJ/mol)
F[C@@H]1[C@@H]2CC[C@@H]2C[C@H]1OC(F)(F)F  80
O=C[C@@H]1CC[C@H](C(F)(F)F)[C@H](F)C1     0

### C17H28O3S (±1.3 kJ/mol)

isomer                                                  relative enthalpy (kJ/mol)
CC(C)(C)[C@@H]1C[C@@H](C(=O)O[C@@H]2CCCCS2)CC[C@H]1C=O  13
CC(C)(C)[C@@H]1C[C@@H](C(=O)O[C@H]2CCCCS2)CC[C@@H]1C=O  9
CC(C)(C)[C@@H]1C[C@H](C(=O)O[C@@H]2CCCCS2)CC[C@@H]1C=O  0

### C12H12BN5O5S (±4 kJ/mol)

isomer                                                        relative enthalpy (kJ/mol)
C#COC(=O)[C@@H]1S[C@@H](B(O)O)c2[nH]c(C#N)nc2[C@]1(N)NC(C)=O  49
CN(Cc1cnc(C(=O)O)nc1C#N)c1csnc1B(O)OCO                        0

### C5H9NO3 (±0.8 kJ/mol)

isomer                   relative enthalpy (kJ/mol)
C1NC[C@@H]2OCO[C@H]2O1   20
C1NC[C@@H]2OCO[C@@H]2O1  0

### C12H16O (±2 kJ/mol)

isomer                           relative enthalpy (kJ/mol)
C=C/C=C(\C(=O)C#CC)C(C)(C)C      35
C=C/C=C(/C(=O)CC=C)C1CCC1        17
C=C/C=C(\C#CC)C(=O)C(C)(C)C      1
CC#C[C@@H]1CC[C@@H](C2CCC2)C1=O  0

### C10H16O2 (±0.9 kJ/mol)

isomer                relative enthalpy (kJ/mol)
CC(=O)CCO/C=C\C1CCC1  6
CC(=O)CCO/C=C/C1CCC1  0

### C20H35N3O (±1.4 kJ/mol)

isomer                                                                      relative enthalpy (kJ/mol)
C=C[C@@]1(CC)C[C@@]2(O)CC[C@@H](N)C[C@]2(N(CC)[C@@H]2C[C@@H]3C[C@@H]3N2)C1  50
C=C[C@@]1(CC)C[C@@]2(O)CC[C@@H](N)C[C@]2(N(CC)[C@@H]2C[C@H]3C[C@H]3N2)C1    46
C=C[C@@]1(CC)C[C@@]2(O)CC[C@H](N)C[C@@]2(N(CC)[C@@H]2C[C@H]3C[C@H]3N2)C1    9
C=C[C@@]1(CC)C[C@@]2(O)CC[C@@H](N)C[C@@]2(N(CC)[C@@H]2C[C@H]3C[C@H]3N2)C1   0

### C11H12ClF (±2 kJ/mol)

isomer                           relative enthalpy (kJ/mol)
Fc1ccc([C@@H](Cl)CC2CC2)cc1      92
F[C@@H](Cc1ccc(Cl)cc1)C1CC1      86
C=C(C)[C@@H](Cl)Cc1ccc(F)cc1     53
Fc1ccc([C@@H]2CC[C@H](Cl)C2)cc1  0